**Calculated conformers (isolated molecules, atoms numbered as in the SMILES, hydrogens last, ±0.1 kcal/mol)**

COC(=O)CBS:

{"conformer": "1", "shape": "C1-O2-C3-O4 0°; O2-C3-C5-B6 113°; C3-C5-B6-S7 25°; C5-B6-S7-H14 0°", "relative_energy_kcal_per_mol": 0.00}
{"conformer": "2", "shape": "C1-O2-C3-O4 -1°; O2-C3-C5-B6 -81°; C3-C5-B6-S7 -146°; C5-B6-S7-H14 3°", "relative_energy_kcal_per_mol": 2.09}
{"conformer": "3", "shape": "C1-O2-C3-O4 1°; O2-C3-C5-B6 84°; C3-C5-B6-S7 141°; C5-B6-S7-H14 177°", "relative_energy_kcal_per_mol": 2.15}
{"conformer": "4", "shape": "C1-O2-C3-O4 -1°; O2-C3-C5-B6 -88°; C3-C5-B6-S7 150°; C5-B6-S7-H14 -2°", "relative_energy_kcal_per_mol": 2.22}

COCB[C@@H]1CO1:

{"conformer": "1", "shape": "C1-O2-C3-B4 -180°; O2-C3-B4-C5 -1°; C3-B4-C5-C6 -128°", "relative_energy_kcal_per_mol": 0.00}
{"conformer": "2", "shape": "C1-O2-C3-B4 -177°; O2-C3-B4-C5 -171°; C3-B4-C5-C6 60°", "relative_energy_kcal_per_mol": 0.61}
{"conformer": "3", "shape": "C1-O2-C3-B4 177°; O2-C3-B4-C5 170°; C3-B4-C5-C6 -133°", "relative_energy_kcal_per_mol": 1.57}
{"conformer": "4", "shape": "C1-O2-C3-B4 -80°; O2-C3-B4-C5 -9°; C3-B4-C5-C6 -128°", "relative_energy_kcal_per_mol": 1.89}
{"conformer": "5", "shape": "C1-O2-C3-B4 71°; O2-C3-B4-C5 -172°; C3-B4-C5-C6 62°", "relative_energy_kcal_per_mol": 1.94}

COCBCC1CCC1:

{"conformer": "1", "shape": "C1-O2-C3-B4 -178°; O2-C3-B4-C5 1°; C3-B4-C5-C6 169°; B4-C5-C6-C7 -173°", "relative_energy_kcal_per_mol": 0.00}
{"conformer": "2", "shape": "C1-O2-C3-B4 -180°; O2-C3-B4-C5 6°; C3-B4-C5-C6 94°; B4-C5-C6-C7 -67°", "relative_energy_kcal_per_mol": 0.23}
{"conformer": "3", "shape": "C1-O2-C3-B4 -179°; O2-C3-B4-C5 5°; C3-B4-C5-C6 78°; B4-C5-C6-C7 174°", "relative_energy_kcal_per_mol": 0.54}
{"conformer": "4", "shape": "C1-O2-C3-B4 -180°; O2-C3-B4-C5 178°; C3-B4-C5-C6 9°; B4-C5-C6-C7 177°", "relative_energy_kcal_per_mol": 0.99}

COCBCOC:

{"conformer": "1", "shape": "C1-O2-C3-B4 -180°; O2-C3-B4-C5 -180°; C3-B4-C5-O6 0°; B4-C5-O6-C7 180°", "relative_energy_kcal_per_mol": 0.00}
{"conformer": "2", "shape": "C1-O2-C3-B4 -72°; O2-C3-B4-C5 -178°; C3-B4-C5-O6 -3°; B4-C5-O6-C7 178°", "relative_energy_kcal_per_mol": 1.32}
{"conformer": "3", "shape": "C1-O2-C3-B4 177°; O2-C3-B4-C5 166°; C3-B4-C5-O6 165°; B4-C5-O6-C7 176°", "relative_energy_kcal_per_mol": 2.51}
{"conformer": "4", "shape": "C1-O2-C3-B4 71°; O2-C3-B4-C5 -177°; C3-B4-C5-O6 -174°; B4-C5-O6-C7 180°", "relative_energy_kcal_per_mol": 3.59}
{"conformer": "5", "shape": "C1-O2-C3-B4 -73°; O2-C3-B4-C5 -174°; C3-B4-C5-O6 -9°; B4-C5-O6-C7 -85°", "relative_energy_kcal_per_mol": 3.73}

COCBCOC(F)(F)F:

{"conformer": "1", "shape": "C1-O2-C3-B4 -179°; O2-C3-B4-C5 0°; C3-B4-C5-O6 180°; B4-C5-O6-C7 179°; C5-O6-C7-F8 -180°", "relative_energy_kcal_per_mol": 0.00}
{"conformer": "2", "shape": "C1-O2-C3-B4 -178°; O2-C3-B4-C5 2°; C3-B4-C5-O6 -177°; B4-C5-O6-C7 86°; C5-O6-C7-F8 -53°", "relative_energy_kcal_per_mol": 1.03}
{"conformer": "3", "shape": "C1-O2-C3-B4 73°; O2-C3-B4-C5 178°; C3-B4-C5-O6 3°; B4-C5-O6-C7 -178°; C5-O6-C7-F8 -59°", "relative_energy_kcal_per_mol": 2.10}
{"conformer": "4", "shape": "C1-O2-C3-B4 89°; O2-C3-B4-C5 6°; C3-B4-C5-O6 176°; B4-C5-O6-C7 179°; C5-O6-C7-F8 179°", "relative_energy_kcal_per_mol": 2.72}
{"conformer": "5", "shape": "C1-O2-C3-B4 -179°; O2-C3-B4-C5 -180°; C3-B4-C5-O6 -180°; B4-C5-O6-C7 -180°; C5-O6-C7-F8 180°", "relative_energy_kcal_per_mol": 2.96}

COCBCP(C)C:

{"conformer": "1", "shape": "C1-O2-C3-B4 -179°; O2-C3-B4-C5 1°; C3-B4-C5-P6 96°; B4-C5-P6-C7 63°", "relative_energy_kcal_per_mol": 0.00}
{"conformer": "2", "shape": "C1-O2-C3-B4 176°; O2-C3-B4-C5 -7°; C3-B4-C5-P6 -89°; B4-C5-P6-C7 175°", "relative_energy_kcal_per_mol": 0.63}
{"conformer": "3", "shape": "C1-O2-C3-B4 82°; O2-C3-B4-C5 8°; C3-B4-C5-P6 101°; B4-C5-P6-C7 -70°", "relative_energy_kcal_per_mol": 2.04}
{"conformer": "4", "shape": "C1-O2-C3-B4 82°; O2-C3-B4-C5 1°; C3-B4-C5-P6 -107°; B4-C5-P6-C7 -180°", "relative_energy_kcal_per_mol": 2.22}
{"conformer": "5", "shape": "C1-O2-C3-B4 71°; O2-C3-B4-C5 -176°; C3-B4-C5-P6 113°; B4-C5-P6-C7 -68°", "relative_energy_kcal_per_mol": 2.95}